**Computed conformers (gas phase, atoms numbered as in the SMILES, hydrogens last, ±0.4 kJ/mol)**

CC(C)[C@H]1CC[C@H](CC#N)CC1

| conformer | shape | relative energy (kJ/mol) |
| --- | --- | --- |
| 1 | C1-C2-C4-C5 179°; C6-C7-C8-C9 176°; C2 on C4 equatorial; C8 on C7 equatorial | 0.00 |
| 2 | C1-C2-C4-C5 167°; C6-C7-C8-C9 -62°; C2 on C4 equatorial; C8 on C7 equatorial | 0.22 |
| 3 | C1-C2-C4-C5 68°; C6-C7-C8-C9 61°; C2 on C4 equatorial; C8 on C7 equatorial | 0.26 |
| 4 | C1-C2-C4-C5 -67°; C6-C7-C8-C9 61°; C2 on C4 equatorial; C8 on C7 equatorial | 0.27 |
| 5 | C1-C2-C4-C5 63°; C6-C7-C8-C9 -60° | 26.15 |

CC(C)[C@H]1CC[C@@H](CCl)CC1

| conformer | shape | relative energy (kJ/mol) |
| --- | --- | --- |
| 1 | C1-C2-C4-C5 158°; C6-C7-C8-Cl9 -174°; C2 on C4 axial; C8 on C7 equatorial | 0.00 |
| 2 | C1-C2-C4-C5 158°; C6-C7-C8-Cl9 63°; C2 on C4 axial; C8 on C7 equatorial | 0.47 |
| 3 | C1-C2-C4-C5 55°; C6-C7-C8-Cl9 -67° | 2.48 |
| 4 | C1-C2-C4-C5 67°; C6-C7-C8-Cl9 -170° | 4.21 |
| 5 | C1-C2-C4-C5 178°; C6-C7-C8-Cl9 -60° | 4.29 |

CC(C)[C@H]1CC[C@H](CCl)CC1

| conformer | shape | relative energy (kJ/mol) |
| --- | --- | --- |
| 1 | C1-C2-C4-C5 179°; C6-C7-C8-Cl9 173°; C2 on C4 equatorial; C8 on C7 equatorial | 0.00 |
| 2 | C1-C2-C4-C5 57°; C6-C7-C8-Cl9 -63°; C2 on C4 equatorial; C8 on C7 equatorial | 1.42 |
| 3 | C1-C2-C4-C5 -173°; C6-C7-C8-Cl9 67° | 24.17 |
| 4 | C1-C2-C4-C5 -58°; C6-C7-C8-Cl9 67° | 24.97 |
| 5 | C1-C2-C4-C5 -177°; C6-C7-C8-Cl9 -60° | 26.94 |

CC(C)[C@H]1CC[C@H](Cl)CC1

| conformer | shape | relative energy (kJ/mol) |
| --- | --- | --- |
| 1 | C1-C2-C4-C5 57°; C2 on C4 equatorial; Cl8 on C7 equatorial | 0.00 |
| 2 | C1-C2-C4-C5 48° | 25.39 |
| 3 | C1-C2-C4-C5 -72° | 26.22 |

CC(C)[C@H]1CC[C@@H](Oc2ccccc2)CC1

| conformer | shape | relative energy (kJ/mol) |
| --- | --- | --- |
| 1 | C1-C2-C4-C5 -68°; C6-C7-O8-C9 -167°; C7-O8-C9-C10 9°; C2 on C4 equatorial; O8 on C7 axial | 0.00 |
| 2 | C1-C2-C4-C5 -176°; C6-C7-O8-C9 -75°; C7-O8-C9-C10 -7°; C2 on C4 equatorial; O8 on C7 axial | 0.05 |
| 3 | C1-C2-C4-C5 179°; C6-C7-O8-C9 -163°; C7-O8-C9-C10 3°; C2 on C4 equatorial; O8 on C7 axial | 0.09 |
| 4 | C1-C2-C4-C5 -68°; C6-C7-O8-C9 -161°; C7-O8-C9-C10 -179°; C2 on C4 equatorial; O8 on C7 axial | 0.15 |
| 5 | C1-C2-C4-C5 64°; C6-C7-O8-C9 -162°; C7-O8-C9-C10 -176°; C2 on C4 axial; O8 on C7 equatorial | 5.11 |

CC(C)[C@H]1CC[C@@H](S)CC1

| conformer | shape | relative energy (kJ/mol) |
| --- | --- | --- |
| 1 | C1-C2-C4-C5 180°; C6-C7-S8-H24 64°; C2 on C4 equatorial; S8 on C7 axial | 0.00 |
| 2 | C1-C2-C4-C5 -67°; C6-C7-S8-H24 63°; C2 on C4 equatorial; S8 on C7 axial | 0.00 |
| 3 | C1-C2-C4-C5 67°; C6-C7-S8-H24 -177°; C2 on C4 equatorial; S8 on C7 axial | 0.15 |
| 4 | C1-C2-C4-C5 -180°; C6-C7-S8-H24 -175°; C2 on C4 equatorial; S8 on C7 axial | 0.16 |
| 5 | C1-C2-C4-C5 -180°; C6-C7-S8-H24 -177°; C2 on C4 axial; S8 on C7 equatorial | 1.62 |